Acidities, calculated (isolated molecules, 298.15 K, ±0.5 kcal/mol)

COC1CCC=CC1CC(C)=O

ion formed: atom, deprotonation enthalpy (kcal/mol)
[CH2-]C(=O)CC1C=CCCC1OC: C, 362.0
COC1CCC=CC1[CH-]C(C)=O: C, 363.1

COC1CCC=CC1S

COC1CCC=CC1[S-]: S, 348.5